Proton affinities of COCC=CC(=O)CF, calculated (gas phase, 298.15 K, ±0.5 kcal/mol)

ion formed	atom	proton affinity (kcal/mol)
COCC=CC(=[OH+])CF	O	204.1